Distorted molecules: computed forces (hartree/bohr, ±0.00018) and positions (bohr); atoms in the order of the SMILES, hydrogens last

**CC(C)[C@H]1CC[C@@H](c2ccco2)C1=O**

Energy above the relaxed shape: 0.2221 hartree

30
forces, positions
C -0.0695 -0.0058 -0.0309 -4.550 1.949 -4.117
C -0.0233 -0.0134 -0.0176 -1.830 1.695 -3.352
C 0.0183 0.0465 0.0729 -0.916 -1.152 -4.105
C 0.0943 -0.0207 -0.0757 -1.765 2.511 -0.534
C -0.0880 0.0301 0.0288 -2.404 0.655 1.345
C -0.1735 -0.0020 0.1966 -0.694 1.325 3.419
C 0.1126 0.0126 -0.0105 1.709 1.590 2.621
C -0.0866 0.0769 0.0934 2.876 -1.079 2.497
C 0.1016 -0.0844 -0.0725 4.422 -1.918 0.940
C 0.1470 0.0051 -0.2436 5.340 -4.256 2.107
C -0.1668 -0.0601 0.2867 4.232 -4.665 3.979
O 0.0115 0.0317 -0.0311 2.510 -2.772 4.597
C -0.1497 -0.0695 0.1332 1.291 2.789 -0.061
O 0.1428 0.0531 -0.1379 2.841 3.175 -1.404
H 0.0067 -0.0026 0.0054 -5.806 0.605 -3.149
H 0.0184 -0.0101 -0.0047 -5.501 3.788 -3.636
H 0.0264 0.0086 0.0308 -5.205 1.558 -6.196
H 0.0168 -0.0002 0.0122 -0.947 3.032 -4.654
H -0.0022 -0.0085 -0.0446 -1.149 -1.204 -6.033
H 0.0042 -0.0007 -0.0040 -2.148 -2.492 -3.132
H -0.0276 0.0006 -0.0100 1.133 -1.438 -3.521
H -0.0213 0.0359 0.0003 -2.572 4.246 -0.137
H 0.0342 0.0002 0.0053 -4.539 0.914 1.789
H 0.0176 -0.0471 -0.0233 -2.455 -1.245 0.971
H 0.0316 -0.0410 -0.0503 -1.665 3.187 4.777
H 0.0258 0.0332 -0.0467 -1.176 -0.175 5.181
H -0.0147 -0.0272 -0.0144 2.940 2.989 3.746
H -0.0014 0.0208 -0.0071 5.114 -1.488 -0.890
H 0.0044 0.0168 -0.0102 6.525 -5.795 1.408
H 0.0103 0.0211 -0.0306 4.086 -6.198 5.483

**FC(F)(F)Oc1ccno1**

Energy above the relaxed shape: 0.0054 hartree

12
forces, positions
F -0.0050 -0.0085 -0.0075 4.092 -1.672 0.645
C 0.0298 0.0323 -0.0139 2.796 -2.222 -1.466
F -0.0019 -0.0010 0.0099 4.409 -2.806 -3.299
F -0.0178 -0.0270 0.0107 1.308 -4.088 -1.068
O -0.0148 0.0075 0.0069 1.548 -0.132 -2.316
C -0.0050 0.0002 0.0159 -0.286 0.798 -0.764
C 0.0114 0.0064 -0.0346 -1.177 0.248 1.631
C -0.0155 -0.0180 0.0506 -3.024 2.166 1.905
N -0.0046 0.0154 -0.0189 -3.233 3.659 0.016
O 0.0113 -0.0072 -0.0041 -1.478 2.794 -1.750
H 0.0000 -0.0009 0.0044 -0.620 -1.266 2.841
H 0.0121 0.0009 -0.0195 -4.259 2.417 3.591